## Conformers (computed, gas phase, atoms numbered as in the SMILES, hydrogens last, ±0.4 kJ/mol)

### C[S@@](=O)[N@]1C[C@H]1S(C)(=O)=O

{"conformer": "1", "shape": "C1-S2-N4-C5 -88°; C5-C6-S7-C8 133°", "delta_e_kj_per_mol": 0.0}
{"conformer": "2", "shape": "C1-S2-N4-C5 -89°; C5-C6-S7-C8 -96°", "delta_e_kj_per_mol": 7.5}
{"conformer": "3", "shape": "C1-S2-N4-C5 -89°; C5-C6-S7-C8 32°", "delta_e_kj_per_mol": 9.1}

### C[S@@](=O)[N@@]1C[C@@H]1c1ccc(N)cc1

{"conformer": "1", "shape": "C1-S2-N4-C5 -154°; C5-C6-C7-C8 134°; C9-C10-N11-H22 -27°", "delta_e_kj_per_mol": 0.0}
{"conformer": "2", "shape": "C1-S2-N4-C5 -153°; C5-C6-C7-C8 -46°; C9-C10-N11-H22 -27°", "delta_e_kj_per_mol": 0.1}
{"conformer": "3", "shape": "C1-S2-N4-C5 -154°; C5-C6-C7-C8 -151°; C9-C10-N11-H22 157°", "delta_e_kj_per_mol": 8.2}

### C[S@@](=O)[N@]1C[C@@H]1c1ccc(N)cc1

{"conformer": "1", "shape": "C1-S2-N4-C5 -103°; C5-C6-C7-C8 -152°; C9-C10-N11-H22 26°", "delta_e_kj_per_mol": 0.0}
{"conformer": "2", "shape": "C1-S2-N4-C5 -107°; C5-C6-C7-C8 6°; C9-C10-N11-H22 26°", "delta_e_kj_per_mol": 0.3}
{"conformer": "3", "shape": "C1-S2-N4-C5 158°; C5-C6-C7-C8 4°; C9-C10-N11-H22 -26°", "delta_e_kj_per_mol": 12.6}
{"conformer": "4", "shape": "C1-S2-N4-C5 157°; C5-C6-C7-C8 3°; C9-C10-N11-H22 25°", "delta_e_kj_per_mol": 12.7}